## Conformers, calculated (gas phase, atoms numbered as in the SMILES, hydrogens last, from a machine-learned potential, ±0.4 kJ/mol)

### O=C(Nc1cc[nH]n1)N(c1cocc1O)C(F)F

conformer	shape	ΔE (kJ/mol)
1	O1-C2-N3-C4 -1°; C2-N3-C4-C5 2°; O1-C2-N9-C10 173°; C2-N9-C10-C11 91°; C13-C14-O15-H25 152°	0.00
2	O1-C2-N3-C4 -2°; C2-N3-C4-C5 0°; O1-C2-N9-C10 174°; C2-N9-C10-C11 110°; C13-C14-O15-H25 2°	10.10
3	O1-C2-N3-C4 -5°; C2-N3-C4-C5 0°; O1-C2-N9-C10 -9°; C2-N9-C10-C11 32°; C13-C14-O15-H25 -6°	26.27
4	O1-C2-N3-C4 136°; C2-N3-C4-C5 -19°; O1-C2-N9-C10 -14°; C2-N9-C10-C11 142°; C13-C14-O15-H25 -132°; hydrogen bond O15-H···O1 1.92 Å	27.81

### CC(C)ONc1ncc(P(C)C)[nH]1

conformer	shape	ΔE (kJ/mol)
1	C1-C2-O4-N5 170°; C2-O4-N5-C6 -132°; O4-N5-C6-N7 -155°; C8-C9-P10-C11 126°	0.00
2	C1-C2-O4-N5 68°; C2-O4-N5-C6 129°; O4-N5-C6-N7 153°; C8-C9-P10-C11 -18°	1.66
3	C1-C2-O4-N5 68°; C2-O4-N5-C6 133°; O4-N5-C6-N7 151°; C8-C9-P10-C11 57°	1.72
4	C1-C2-O4-N5 -65°; C2-O4-N5-C6 132°; O4-N5-C6-N7 153°; C8-C9-P10-C11 -77°	4.10

### CC(=O)OCCCC(F)(F)F

conformer	shape	ΔE (kJ/mol)
1	C1-C2-O4-C5 -180°; C2-O4-C5-C6 179°; O4-C5-C6-C7 62°; C5-C6-C7-C8 178°; C6-C7-C8-F9 -180°	0.00
2	C1-C2-O4-C5 -180°; C2-O4-C5-C6 83°; O4-C5-C6-C7 60°; C5-C6-C7-C8 179°; C6-C7-C8-F9 180°	0.92
3	C1-C2-O4-C5 -179°; C2-O4-C5-C6 83°; O4-C5-C6-C7 179°; C5-C6-C7-C8 -177°; C6-C7-C8-F9 -180°	2.68
4	C1-C2-O4-C5 180°; C2-O4-C5-C6 -180°; O4-C5-C6-C7 -180°; C5-C6-C7-C8 180°; C6-C7-C8-F9 -60°	2.98
5	C1-C2-O4-C5 178°; C2-O4-C5-C6 177°; O4-C5-C6-C7 58°; C5-C6-C7-C8 68°; C6-C7-C8-F9 -69°	3.54

### C1C[C@@H]2[C@H]1CC[C@@H]1O[C@H]21

conformer	shape	ΔE (kJ/mol)
1	differs in other angles	0.00
2	differs in other angles	11.45